Ring cut from silver, Ag42, computed

Root-mean-square spreads of the atoms along three axes (Å): as cut 5.8 × 5.5 × 1.0, relaxed 3.0 × 2.3 × 2.0

Energy released: 27.3 eV, error not measured

* * *

Spider cut from diamond, C27H28, heated, 1.5 ps at each temperature

| temperature (K) | bonds left from before heating | pieces | outcome |
| --- | --- | --- | --- |
| 300 | 100% | 1 | holds its shape |
| 700 | 100% | 1 | holds its shape |
| 1100 | 100% | 1 | holds its shape |
| 1600 | 100% | 1 | holds its shape |
| 2200 | 100% | 1 | holds its shape |

Relaxed (Å):
C -2.63 -0.93 -1.07
C -1.77 -1.74 -0.09
C -1.79 0.05 -1.88
C -1.64 1.76 0.17
C -0.86 -2.62 -0.93
C -0.59 -0.56 -2.66
C -0.90 -0.82 0.79
C -1.00 0.94 -0.95
C -0.38 2.14 1.00
C -0.01 -3.43 0.07
C 0.02 -1.73 -1.83
C 0.22 -1.36 1.68
C -0.08 0.03 -0.15
C -0.09 1.77 -1.84
C 0.16 3.35 0.20
C 0.89 -2.54 0.92
C 0.91 -0.92 -0.92
C 0.55 0.60 -2.65
C 0.70 0.97 0.73
C 0.86 2.65 -0.97
C 1.79 -1.74 0.01
C 1.71 -0.04 -1.85
C 1.29 -0.13 1.68
C 1.74 1.73 -0.14
C 2.51 -0.78 0.93
C 2.62 0.84 -0.98
C 3.44 0.06 0.05
H -3.16 -1.62 -1.73
H -3.40 -0.36 -0.54
H -2.42 -2.37 0.53
H -2.42 0.64 -2.55
H -2.13 2.66 -0.22
H -2.40 1.22 0.71
H -1.46 -3.31 -1.53
H -0.86 -0.86 -3.67
H -1.55 -0.21 1.42
H -0.59 2.35 2.04
H 0.63 -4.15 -0.45
H -0.69 -4.02 0.70
H 0.64 -2.37 -2.48
H -0.10 -1.63 2.68
H -0.68 2.41 -2.50
H 0.91 3.91 0.76
H -0.64 4.04 -0.07
H 1.49 -3.15 1.60
H 0.84 0.89 -3.66
H 1.44 3.33 -1.59
H 2.47 -2.36 -0.59
H 2.32 -0.67 -2.50
H 1.55 0.21 2.68
H 2.38 2.34 0.51
H 3.11 -1.34 1.66
H 3.28 1.46 -1.60
H 4.02 0.78 0.63
H 4.15 -0.62 -0.43